# Geometry (computed, isolated molecules, Å, at the energy minimum)

23
C8H14O
H 0.2011 -0.8205 1.3815
H -0.1264 1.5191 -1.6522
H 1.3535 0.8896 -2.3677
C -1.2086 -1.6912 -1.1193
C -0.0002 0.0487 0.7373
H 2.4802 1.0894 1.0647
C 0.0264 -1.2562 -1.3785
C -1.4977 0.1608 0.5379
H 1.7353 -0.5355 -0.3803
H 1.9418 2.0244 2.4706
H -3.0790 -1.0014 -0.3628
C 0.8533 1.1025 -1.4231
C 1.7534 1.1319 1.8805
H -2.1214 -1.8915 0.7925
C 0.7243 -0.1768 -0.5963
H -1.7051 0.9755 -0.1576
H 0.5758 -1.6868 -2.2081
C -2.0575 -1.1479 -0.0079
H 1.4256 1.8599 -0.8908
H 1.8871 0.2484 2.5131
H -1.6287 -2.4806 -1.7309
O 0.4293 1.2192 1.4087
H -1.9625 0.4190 1.4886

Structure: CO[C@H]1CCC=C[C@H]1C